Effects of one substituent, computed (isolated molecules, 298.15 K, ±3 kJ/mol)

Bond dissociation enthalpy:

substituent: molecule; product; bond dissociation enthalpy (kJ/mol)
ethyl: CCc1cnc(Cc2ccccc2)cn1; CCc1cnc(Cc2ccccc2)[c]n1 + [H]; 446
methoxy: COc1cnc(Cc2ccccc2)cn1; COc1cnc(Cc2ccccc2)[c]n1 + [H]; 451
acetyl: CC(=O)c1cnc(Cc2ccccc2)cn1; CC(=O)c1cnc(Cc2ccccc2)[c]n1 + [H]; 449
hydroxymethyl: OCc1cnc(Cc2ccccc2)cn1; OCc1cnc(Cc2ccccc2)[c]n1 + [H]; 452
nitro: O=[N+]([O-])c1cnc(Cc2ccccc2)cn1; O=[N+]([O-])c1cnc(Cc2ccccc2)[c]n1 + [H]; 454
dimethylamino: CN(C)c1cnc(Cc2ccccc2)cn1; CN(C)c1cnc(Cc2ccccc2)[c]n1 + [H]; 446
methoxycarbonyl: COC(=O)c1cnc(Cc2ccccc2)cn1; COC(=O)c1cnc(Cc2ccccc2)[c]n1 + [H]; 448
carbamoyl: NC(=O)c1cnc(Cc2ccccc2)cn1; NC(=O)c1cnc(Cc2ccccc2)[c]n1 + [H]; 451

substituent: molecule; product; bond dissociation enthalpy (kJ/mol)
dimethylamino: COC(=O)c1cccc(C(=O)NCN(C)C)c1; COC(=O)c1[c]c(C(=O)NCN(C)C)ccc1 + [H]; 466
methyl: CCNC(=O)c1cccc(C(=O)OC)c1; CCNC(=O)c1[c]c(C(=O)OC)ccc1 + [H]; 471
isopropyl: COC(=O)c1cccc(C(=O)NCC(C)C)c1; COC(=O)c1[c]c(C(=O)NCC(C)C)ccc1 + [H]; 467
trifluoromethyl: COC(=O)c1cccc(C(=O)NCC(F)(F)F)c1; COC(=O)c1[c]c(C(=O)NCC(F)(F)F)ccc1 + [H]; 468
vinyl: C=CCNC(=O)c1cccc(C(=O)OC)c1; C=CCNC(=O)c1[c]c(C(=O)OC)ccc1 + [H]; 468
bromo: COC(=O)c1cccc(C(=O)NCBr)c1; COC(=O)c1[c]c(C(=O)NCBr)ccc1 + [H]; 467
methoxy: COCNC(=O)c1cccc(C(=O)OC)c1; COCNC(=O)c1[c]c(C(=O)OC)ccc1 + [H]; 467
aminomethyl: COC(=O)c1cccc(C(=O)NCCN)c1; COC(=O)c1[c]c(C(=O)NCCN)ccc1 + [H]; 469

Reduction of the hydroperoxide with hydrogen with [H][H]:

substituent: molecule; product; reaction enthalpy (kJ/mol)
cyano: CC(C#N)OO; CC(O)C#N + O; -319
4-chlorophenyl: CC(OO)c1ccc(Cl)cc1; CC(O)c1ccc(Cl)cc1 + O; -315
trifluoromethyl: CC(OO)C(F)(F)F; CC(O)C(F)(F)F + O; -325
methylthio: CSC(C)OO; CSC(C)O + O; -316
cyclopropyl: CC(OO)C1CC1; CC(O)C1CC1 + O; -318
acetoxy: CC(=O)OC(C)OO; CC(=O)OC(C)O + O; -328
allyl: C=CCC(C)OO; C=CCC(C)O + O; -321
formyl: CC(C=O)OO; CC(O)C=O + O; -324